Conformers, calculated (isolated molecules, atoms numbered as in the SMILES, hydrogens last, from a machine-learned potential, ±0.004 eV):

**CP(C)[C@@H](Br)[C@H]1CCCOC1**

conformer: shape | energy above the lowest (eV)
1: C1-P2-C4-Br5 48°; P2-C4-C6-C7 50°; C4 on C6 equatorial | 0.000
2: C1-P2-C4-Br5 61°; P2-C4-C6-C7 168°; C4 on C6 equatorial | 0.028
3: C1-P2-C4-Br5 152°; P2-C4-C6-C7 52°; C4 on C6 equatorial | 0.104
4: C1-P2-C4-Br5 167°; P2-C4-C6-C7 -41°; C4 on C6 equatorial | 0.128
5: C1-P2-C4-Br5 -89°; P2-C4-C6-C7 151°; C4 on C6 equatorial | 0.181

**CC(C)(C)C(O)(O)Cc1ccc(Cl)cc1**

1: C1-C2-C5-O6 64°; C2-C5-O6-H25 68°; C2-C5-O7-H26 174°; C2-C5-C8-C9 -169°; C5-C8-C9-C10 -83° | 0.000
2: C1-C2-C5-O6 67°; C2-C5-O6-H25 179°; C2-C5-O7-H26 -56°; C2-C5-C8-C9 -61°; C5-C8-C9-C10 118° | 0.123

**COc1ccc(C2=C[C@@H]2C2CCC2)cc1**

1: C1-O2-C3-C4 -179°; C5-C6-C7-C8 0°; C8-C9-C10-C11 -158° | 0.000
2: C1-O2-C3-C4 -180°; C5-C6-C7-C8 -180°; C8-C9-C10-C11 98° | 0.007
3: C1-O2-C3-C4 -180°; C5-C6-C7-C8 1°; C8-C9-C10-C11 -45° | 0.008
4: C1-O2-C3-C4 -1°; C5-C6-C7-C8 5°; C8-C9-C10-C11 -147° | 0.016
5: C1-O2-C3-C4 -1°; C5-C6-C7-C8 2°; C8-C9-C10-C11 -45° | 0.016

**N#Cc1cc(C#Cc2cnno2)nnc1C(=O)Nc1cncnn1**

1: N14-C15-C16-O17 -180°; C15-C16-N18-C19 -180°; C16-N18-C19-C20 -1° | 0.000
2: N14-C15-C16-O17 -179°; C15-C16-N18-C19 180°; C16-N18-C19-C20 2° | 0.024
3: N14-C15-C16-O17 -179°; C15-C16-N18-C19 180°; C16-N18-C19-C20 1° | 0.027

**CCO[C@@H]1OCC[C@@H]1SCc1cnc(O)nn1**

1: C1-C2-O3-C4 -179°; C2-O3-C4-O5 -64°; C7-C8-S9-C10 180°; C8-S9-C10-C11 78°; S9-C10-C11-C12 62° | 0.000
2: C1-C2-O3-C4 -83°; C2-O3-C4-O5 -71°; C7-C8-S9-C10 -169°; C8-S9-C10-C11 -59°; S9-C10-C11-C12 -67° | 0.050
3: C1-C2-O3-C4 -178°; C2-O3-C4-O5 -69°; C7-C8-S9-C10 92°; C8-S9-C10-C11 -61°; S9-C10-C11-C12 -68° | 0.051
4: C1-C2-O3-C4 96°; C2-O3-C4-O5 -66°; C7-C8-S9-C10 75°; C8-S9-C10-C11 63°; S9-C10-C11-C12 70° | 0.064
5: C1-C2-O3-C4 -180°; C2-O3-C4-O5 -66°; C7-C8-S9-C10 -67°; C8-S9-C10-C11 65°; S9-C10-C11-C12 -112° | 0.107

**CCO[C@@H]1OCC[C@H]1SCc1cnc(O)nn1**

1: C1-C2-O3-C4 -176°; C2-O3-C4-O5 -65°; C7-C8-S9-C10 -95°; C8-S9-C10-C11 62°; S9-C10-C11-C12 73° | 0.000
2: C1-C2-O3-C4 -178°; C2-O3-C4-O5 -65°; C7-C8-S9-C10 69°; C8-S9-C10-C11 -73°; S9-C10-C11-C12 116° | 0.029
3: C1-C2-O3-C4 -84°; C2-O3-C4-O5 -67°; C7-C8-S9-C10 -80°; C8-S9-C10-C11 -67°; S9-C10-C11-C12 -70° | 0.030
4: C1-C2-O3-C4 -177°; C2-O3-C4-O5 -65°; C7-C8-S9-C10 -74°; C8-S9-C10-C11 -64°; S9-C10-C11-C12 97° | 0.064
5: C1-C2-O3-C4 -73°; C2-O3-C4-O5 -59°; C7-C8-S9-C10 -156°; C8-S9-C10-C11 -59°; S9-C10-C11-C12 101° | 0.070